Reaction thermochemistry, calculated (isolated molecules, 298.15 K, from a machine-learned potential, ±0.5 kcal/mol)

reaction: type, heat of reaction (kcal/mol), ΔG (kcal/mol)
CC(=O)NC[SiH2]S + O (water) -> CC(=O)O (acetic acid) + NC[SiH2]S: hydrolysis of the C(=O)-N bond, 6.3, 4.7
CC(=O)NC[SiH2]S + ClCl (chlorine) -> O=C(CCl)NC[SiH2]S + Cl (hydrogen chloride): chlorination of a saturated carbon, -26.5, -25.9
CC(=O)NC[SiH2]S + ClCl (chlorine) -> CC(=O)NC(Cl)[SiH2]S + Cl (hydrogen chloride): chlorination of a saturated carbon, -32.2, -31.4
CC(=O)NC[SiH2]S + C (methane) -> CC (ethane) + O=CNC[SiH2]S: exchange of groups with methane, 9.2, 8.7
CC(=O)[SiH2]CS + NO (hydroxylamine) -> CC(=NO)[SiH2]CS + O (water): oxime formation, -17.0, -15.3
CC(=O)[SiH2]CS + CN (methylamine) -> CN=C(C)[SiH2]CS + O (water): imine formation with methylamine, -4.6, -3.5
CC(=O)[SiH2]CS + ClCl (chlorine) -> CC(=O)[SiH2]C(S)Cl + Cl (hydrogen chloride): chlorination of a saturated carbon, -26.2, -25.4
CC(=O)[SiH2]CS + C (methane) -> CC (ethane) + O=C[SiH2]CS: exchange of groups with methane, 11.3, 10.7
CC(=O)[SiH2]CS + CO (methanol) -> COC(C)(O)[SiH2]CS: addition of methanol to the carbonyl group, -8.4, 5.0
CC(=O)[SiH2]CS + O (water) -> CC(O)(O)[SiH2]CS: hydration of the carbonyl group, -6.9, 5.4
CC(=O)[SiH2]CS + ClCl (chlorine) -> O=C(CCl)[SiH2]CS + Cl (hydrogen chloride): chlorination of a saturated carbon, -25.6, -24.9
CC(=O)[SiH2]CS + [H][H] (hydrogen) -> CC(O)[SiH2]CS: hydrogenation of the C=O bond, -16.6, -7.3
CC(C)C[SiH2]F + ClCl (chlorine) -> CC(C)C(Cl)[SiH2]F + Cl (hydrogen chloride): chlorination of a saturated carbon, -28.5, -27.8
CC(C)C[SiH2]F + ClCl (chlorine) -> CC(C)(Cl)C[SiH2]F + Cl (hydrogen chloride): chlorination of a saturated carbon, -33.1, -31.9
CC(C)C[SiH2]F + C (methane) -> CC (ethane) + CCC[SiH2]F: exchange of groups with methane, 3.9, 2.6
CC(C)C[SiH2]F + C (methane) -> CC(C)C (isobutane) + C[SiH2]F: exchange of groups with methane, -0.9, -2.2
CC(C)C[SiH3] + C (methane) -> CC(C)C (isobutane) + C[SiH3]: exchange of groups with methane, -0.5, -0.8
CC(C)C[SiH3] + C (methane) -> CCC (propane) + CC[SiH3]: exchange of groups with methane, 4.4, 2.7
CC(C)C[SiH3] + ClCl (chlorine) -> CC(C[SiH3])CCl + Cl (hydrogen chloride): chlorination of a saturated carbon, -28.9, -28.4
CC(C)C[SiH3] + ClCl (chlorine) -> CC(C)C([SiH3])Cl + Cl (hydrogen chloride): chlorination of a saturated carbon, -28.3, -27.4
CC(C)[SiH2]CC#N + C (methane) -> CC#N (acetonitrile) + C[SiH2]C(C)C: exchange of groups with methane, 1.9, 0.5
CC(C)[SiH2]CC#N + O (water) -> CC(C)[SiH2]CC(N)=O: addition of water to the C≡N bond, -17.3, -6.8
CC(C)[SiH2]CC#N + ClCl (chlorine) -> CC(C)(Cl)[SiH2]CC#N + Cl (hydrogen chloride): chlorination of a saturated carbon, -31.7, -30.4
CC(C)[SiH2]CC#N + ClCl (chlorine) -> CC(C)[SiH2]C(Cl)C#N + Cl (hydrogen chloride): chlorination of a saturated carbon, -21.0, -20.3
CC[SiH2]C + C (methane) -> CC (ethane) + C[SiH2]C: exchange of groups with methane, -0.4, -0.6
CC[SiH2]C + ClCl (chlorine) -> CC[SiH2]CCl + Cl (hydrogen chloride): chlorination of a saturated carbon, -25.0, -24.4
CC[SiH2]C + ClCl (chlorine) -> C[SiH2]CCCl + Cl (hydrogen chloride): chlorination of a saturated carbon, -29.3, -29.1
CC[SiH2]C(=O)OC + O (water) -> CC[SiH2]C(=O)O + CO (methanol): hydrolysis of the C(=O)-O bond, 5.0, 3.9
CC[SiH2]C(=O)OC + C (methane) -> CC (ethane) + COC(=O)[SiH2]C: exchange of groups with methane, 0.0, -1.0
CC[SiH2]C(=O)OC + ClCl (chlorine) -> COC(=O)[SiH2]C(C)Cl + Cl (hydrogen chloride): chlorination of a saturated carbon, -28.2, -27.6
CC[SiH2]C(=O)OC + ClCl (chlorine) -> COC(=O)[SiH2]CCCl + Cl (hydrogen chloride): chlorination of a saturated carbon, -29.0, -27.9
CN(C)C[SiH3] + ClCl (chlorine) -> CN(C[SiH3])CCl + Cl (hydrogen chloride): chlorination of a saturated carbon, -34.4, -34.0
CN(C)C[SiH3] + ClCl (chlorine) -> CN(C)C([SiH3])Cl + Cl (hydrogen chloride): chlorination of a saturated carbon, -35.0, -34.4
CN(C)[SiH2]CN + ClCl (chlorine) -> CN(CCl)[SiH2]CN + Cl (hydrogen chloride): chlorination of a saturated carbon, -35.5, -34.6
CN(C)[SiH2]CN + ClCl (chlorine) -> CN(C)[SiH2]C(N)Cl + Cl (hydrogen chloride): chlorination of a saturated carbon, -35.7, -35.4
COC[SiH2]C + ClCl (chlorine) -> COC(Cl)[SiH2]C + Cl (hydrogen chloride): chlorination of a saturated carbon, -33.6, -32.9
COC[SiH2]C + ClCl (chlorine) -> COC[SiH2]CCl + Cl (hydrogen chloride): chlorination of a saturated carbon, -24.8, -24.2
COC[SiH2]C(C)=O + CN (methylamine) -> CN=C(C)[SiH2]COC + O (water): imine formation with methylamine, -4.0, -3.2
COC[SiH2]C(C)=O + ClCl (chlorine) -> COC(Cl)[SiH2]C(C)=O + Cl (hydrogen chloride): chlorination of a saturated carbon, -32.7, -31.8
COC[SiH2]C(C)=O + C (methane) -> CC (ethane) + COC[SiH2]C=O: exchange of groups with methane, 11.4, 10.4
COC[SiH2]C(C)=O + O (water) -> COC[SiH2]C(C)(O)O: hydration of the carbonyl group, -6.8, 5.9
COC[SiH2]C(C)=O + ClCl (chlorine) -> CC(=O)[SiH2]COCCl + Cl (hydrogen chloride): chlorination of a saturated carbon, -32.2, -31.2
COC[SiH2]C(C)=O + C#N (hydrogen cyanide) -> COC[SiH2]C(C)(O)C#N: addition of hydrogen cyanide to the carbonyl group, -17.7, -5.2
COC[SiH2]C(C)=O + CO (methanol) -> COC[SiH2]C(C)(O)OC: addition of methanol to the carbonyl group, -9.2, 4.5
COC[SiH2]C(C)=O + [H][H] (hydrogen) -> COC[SiH2]C(C)O: hydrogenation of the C=O bond, -18.2, -8.4
COC[SiH2]C(N)=O + O (water) -> COC[SiH2]C(=O)O + N (ammonia): hydrolysis of the C(=O)-N bond, 3.0, 2.6
COC[SiH2]C(N)=O + ClCl (chlorine) -> NC(=O)[SiH2]COCCl + Cl (hydrogen chloride): chlorination of a saturated carbon, -31.8, -31.1
COC[SiH2]C(N)=O + ClCl (chlorine) -> COC(Cl)[SiH2]C(N)=O + Cl (hydrogen chloride): chlorination of a saturated carbon, -32.0, -31.5